Calculated enthalpies of homolysis (gas phase, 298.15 K, from a machine-learned potential, ±2 kJ/mol)

CC(C)CN=CCF:

bond	radicals formed	enthalpy of homolysis (kJ/mol)
C-C	methyl radical ([CH3]) + C[CH]CN=CCF	375
C-C	isopropyl radical (C[CH]C) + [CH2]N=CCF	322
C-N	[CH2]C(C)C + [N]=CCF	324
C-C	[CH]=NCC(C)C + [CH2]F	376
C-F	[CH2]C=NCC(C)C + fluorine atom ([F])	415
C-H	[CH2]C(C)CN=CCF + hydrogen atom ([H])	429
C-H	C[C](C)CN=CCF + hydrogen atom ([H])	411
C-H	CC(C)[CH]N=CCF + hydrogen atom ([H])	363
C-H	CC(C)CN=[C]CF + hydrogen atom ([H])	408
C-H	CC(C)CN=C[CH]F + hydrogen atom ([H])	365

C#Cc1cccnc1C1CC1:

bond	radicals formed	enthalpy of homolysis (kJ/mol)
C-C	[C]#C + [c]1cccnc1C1CC1	585
C-C	C#Cc1[c]nccc1 + [CH]1CC1	469
C-H	[C]#Cc1cccnc1C1CC1 + hydrogen atom ([H])	545
C-H	C#Cc1[c]ccnc1C1CC1 + hydrogen atom ([H])	474
C-H	C#Cc1c[c]cnc1C1CC1 + hydrogen atom ([H])	476
C-H	C#Cc1cc[c]nc1C1CC1 + hydrogen atom ([H])	448
C-H	C#Cc1cccnc1[C]1CC1 + hydrogen atom ([H])	422
C-H	C#Cc1cccnc1C1[CH]C1 + hydrogen atom ([H])	456

CC(=O)N(C)CCC(=O)O:

bond	radicals formed	enthalpy of homolysis (kJ/mol)
C-C	methyl radical ([CH3]) + CN([C]=O)CCC(=O)O	362
C-N	acetyl radical (C[C]=O) + C[N]CCC(=O)O	380
C-N	CC(=O)[N]CCC(=O)O + methyl radical ([CH3])	377
C-N	C[N]C(C)=O + [CH2]CC(=O)O	379
C-C	[CH2]N(C)C(C)=O + [CH2]C(=O)O	330
C-C	[CH2]CN(C)C(C)=O + O=[C]O	396
C-O	CC(=O)N(C)CC[C]=O + hydroxyl radical ([OH])	458
C-H	[CH2]C(=O)N(C)CCC(=O)O + hydrogen atom ([H])	412
C-H	[CH2]N(CCC(=O)O)C(C)=O + hydrogen atom ([H])	386
C-H	CC(=O)N(C)[CH]CC(=O)O + hydrogen atom ([H])	396
C-H	CC(=O)N(C)C[CH]C(=O)O + hydrogen atom ([H])	400
O-H	CC(=O)N(C)CCC([O])=O + hydrogen atom ([H])	459

CN(C)CC=O:

bond	radicals formed	enthalpy of homolysis (kJ/mol)
C-N	methyl radical ([CH3]) + C[N]CC=O	329
C-N	C[N]C + [CH2]C=O	300
C-C	[CH2]N(C)C + formyl radical ([CH]=O)	311
C-H	[CH2]N(C)CC=O + hydrogen atom ([H])	390
C-H	CN(C)[CH]C=O + hydrogen atom ([H])	317
C-H	CN(C)C[C]=O + hydrogen atom ([H])	367